Geometry, computed (isolated molecules, Å, at the energy minimum)

51
C18H29ClN2O
C 1.75 -2.60 3.67
H 1.33 -0.46 3.62
C -0.78 1.07 2.42
H -0.54 -1.08 0.16
H 0.81 1.81 -0.24
H 1.11 -0.53 0.28
H -2.60 4.51 -1.70
C 0.82 -3.03 1.50
C -2.05 3.78 -1.10
H -3.23 1.00 -1.41
H 0.10 3.55 -3.47
H -1.98 2.48 -2.76
C 0.08 2.93 -2.58
H 0.80 3.32 -1.87
C -1.30 2.77 -1.96
C 1.17 -3.08 -0.95
N 1.62 -3.59 2.59
H 1.87 -3.89 -2.78
C -2.61 1.39 -0.60
N 1.66 -3.03 0.31
C -3.01 2.86 -0.28
C -1.17 1.52 -1.08
H -0.44 2.74 0.55
H -2.90 3.05 0.79
H -0.07 -0.32 -1.72
H 3.19 -3.40 -1.69
H 0.98 -2.72 4.44
H 1.26 -4.48 2.91
C -0.30 0.74 1.22
H 2.46 -1.02 2.39
H -4.05 3.04 -0.52
C -0.22 1.77 0.12
Cl 2.13 1.06 -2.57
H -0.84 0.35 3.23
C 2.19 -3.15 -2.05
H 2.73 -2.69 4.15
C 1.56 -1.28 2.95
H -1.38 4.34 -0.45
C 0.41 1.45 -2.92
C 0.18 -0.64 0.85
H 2.64 -3.19 0.47
H 0.32 1.26 -3.99
H -2.74 0.74 0.26
C 0.43 -1.61 1.98
H 2.23 -2.18 -2.54
H -1.13 2.07 2.63
C -0.57 0.56 -2.11
H -0.49 -1.74 2.57
H -0.06 -3.62 1.27
H -1.36 0.21 -2.78
O -0.03 -3.04 -1.18

Structure: C=C(C[C@@H]1CCN[C@@H]1NC(C)=O)C[C@@]12CCC[C@H]1C[C@@H](Cl)C2

51
C18H29ClN2O
C 1.23 -3.36 1.93
N 1.87 3.61 -1.30
H -1.14 -3.00 -0.37
H 0.95 -2.23 -0.57
H 1.31 -0.61 -0.00
N 0.70 2.13 -2.72
O 1.06 -0.08 -2.95
H 0.22 0.16 2.12
H -3.13 -3.57 0.98
H -0.74 0.35 -4.88
C -1.34 -3.61 2.26
C 0.18 3.42 0.28
H 1.13 1.54 0.55
H 2.19 1.50 -1.46
H 2.31 -1.50 2.05
C 0.66 0.98 -3.42
H -0.30 2.06 -5.05
C 0.07 1.07 -4.80
H -3.11 0.87 2.06
H -1.71 -3.81 3.27
C 2.00 -2.22 1.29
C -0.33 -1.64 1.10
Cl 3.52 -2.74 0.50
H -1.09 -4.57 1.81
H 2.22 3.90 0.79
H -1.44 1.67 -1.07
H 0.83 0.78 -5.52
H 1.73 -3.79 2.80
H -1.34 -0.45 2.59
H -0.62 3.85 -0.32
C -1.40 0.70 0.82
H -2.05 -1.49 -0.28
H 1.38 5.23 -0.04
C 1.49 4.14 0.01
H 1.10 -4.15 1.19
C -0.11 -2.69 2.25
H -0.42 0.24 -1.02
C 1.39 2.24 -1.44
C -2.38 -2.89 1.39
C -0.72 1.12 -0.45
C -0.70 -0.28 1.73
H -0.01 -2.16 3.20
C 1.00 -1.60 0.32
C -1.51 -2.23 0.31
H -2.91 -2.13 1.96
H -0.12 3.46 1.33
H 2.86 3.70 -1.50
H 0.46 3.00 -3.15
H -3.13 1.87 0.50
C 0.49 2.01 -0.20
C -2.61 1.17 1.14

Structure: C=C(C[C@@H]1CCN[C@@H]1NC(C)=O)C[C@]12CCC[C@H]1C[C@@H](Cl)C2

38
C13H19F3O2S
C 0.83 -0.89 2.07
H -2.27 -0.61 -1.48
H -1.70 3.59 1.31
C 1.52 -0.76 -3.50
C -0.71 -0.54 0.05
F 0.20 1.80 1.48
C -2.49 3.21 1.94
H 0.44 -0.61 -3.55
H -0.87 -0.65 3.39
C -0.79 1.01 2.07
C 0.12 0.33 -0.91
S -1.80 2.04 3.14
H 2.20 1.70 0.05
H 1.28 -1.66 2.68
H 3.54 0.73 -0.79
H 0.78 -2.09 0.28
C -0.10 -0.03 2.92
C -1.68 -1.29 -0.87
H 1.64 -0.27 1.69
O -0.44 1.20 -1.54
F -2.52 -2.08 -0.15
H -2.38 -0.22 1.38
H 0.45 0.47 3.71
O 1.91 -1.87 -4.29
H -2.03 1.14 0.31
F -0.99 -2.12 -1.70
C 1.58 0.06 -1.14
H 2.00 0.16 -3.85
H 1.62 -1.72 -5.19
H 1.48 -2.00 -1.78
C 1.95 -1.06 -2.08
H -0.62 -2.27 1.30
C 2.49 0.88 -0.60
H -3.28 2.76 1.35
H 3.03 -1.20 -2.06
H -2.91 4.02 2.53
C -1.58 0.37 0.93
C 0.09 -1.54 0.90

Structure: C=C(CCO)C(=O)[C@@]1(C(F)F)CCC[C@](F)(SC)C1